# Computed enthalpies of isomers (isolated molecules, 298.15 K)

## C13H11F3N2O5 (±0.3 kcal/mol)

isomer: ΔH relative to the lowest isomer listed (kcal/mol)
O=C(O)[C@H](/C=N/O)[C@H](O)Cc1ccc2nocc2c1C(F)(F)F: 1.8
O=C(O)[C@H](/C=N/O)[C@@H](O)Cc1ccc2nocc2c1C(F)(F)F: 2.5
O=C(O)[C@H](/C=N\O)[C@@H](O)Cc1ccc2nocc2c1C(F)(F)F: 0.0
O=C(O)[C@H](/C=N\O)[C@H](O)Cc1ccc2nocc2c1C(F)(F)F: 2.6

## C6H13NO2S (±0.5 kcal/mol)

CCCOC(=O)NCSC: 0.0
CSCC(=O)O[C@H](C)CN: 6.9

## C5H9NO4S (±0.5 kcal/mol)

C=CCNS(=O)(=O)CC(=O)O: 26.5
C=CCS(=O)(=O)NCC(=O)O: 24.6
CC(=O)NCOC(=O)OCS: 0.0
CSCOC(=O)[C@H](N)C(=O)O: 4.7
CC(=O)CS(=O)(=O)NCC=O: 32.0
CC(=O)CNS(=O)(=O)CC=O: 31.9

## C15H28BrN3O (±0.9 kcal/mol)

CCN1CC[C@H](N(C)COC2(Br)CC2)[C@H](N)[C@H]2CC[C@@H]21: 54.5
C[C@]1(NC[C@H]2NCCCO2)CC[C@H](Br)C[C@H]2NCC[C@H]21: 0.0

## C14H12F3N3O (±0.3 kcal/mol)

C#C[C@H](CC(=O)c1ccn[nH]1)[C@H]1C[C@@H](C#N)[C@H]1C(F)(F)F: 6.0
C#C[C@H](CC(=O)c1ccn[nH]1)[C@H]1C[C@H](C#N)[C@H]1C(F)(F)F: 4.6
C#C[C@H](CC(=O)c1ccn[nH]1)[C@H]1C[C@@H](C#N)[C@@H]1C(F)(F)F: 0.0
C#C[C@H](CC(=O)c1ccn[nH]1)[C@@H]1C[C@H](C#N)[C@H]1C(F)(F)F: 0.5

## C2H4FNOS (±0.16 kcal/mol)

O/N=C(/S)CF: 3.1
O/N=C(\S)CF: 0.0

## C6H7ClO5 (±0.5 kcal/mol)

O=C(O)CCC(=O)OC(=O)CCl: 0.7
O=C(O)CC(=O)OC(=O)CCCl: 0.0

## C8H7NO (±0.2 kcal/mol)

C#C/C=N/Cc1ccco1: 0.0
C#C/C=N\Cc1ccco1: 0.1